# Electron affinities of radicals, computed (gas phase, 298.15 K, from a machine-learned potential, ±1.8 kJ/mol)

{"radical": "CC([O])(C#N)C(F)F", "anion": "CC([O-])(C#N)C(F)F", "electron_affinity_kj_per_mol": 330.3}
{"radical": "[C]#CC=O", "anion": "[C-]#CC=O", "electron_affinity_kj_per_mol": 366.8}